Bond dissociation enthalpies, computed (gas phase, 298.15 K, some bonds left out, from a machine-learned potential, ±0.5 kcal/mol):

CCc1ccc(C#N)nn1:

{"bond": "C-C", "radicals_formed": "CCc1cc[c]nn1 + [C]#N", "bond_dissociation_enthalpy_kcal_per_mol": 126.2}
{"bond": "C-H", "radicals_formed": "CCc1c[c]c(C#N)nn1 + hydrogen atom, [H]", "bond_dissociation_enthalpy_kcal_per_mol": 112.5}
{"bond": "C-H", "radicals_formed": "CCc1[c]cc(C#N)nn1 + hydrogen atom, [H]", "bond_dissociation_enthalpy_kcal_per_mol": 111.6}
{"bond": "C-C", "radicals_formed": "ethyl radical, [CH2]C + N#Cc1cc[c]nn1", "bond_dissociation_enthalpy_kcal_per_mol": 102.5}
{"bond": "C-H", "radicals_formed": "[CH2]Cc1ccc(C#N)nn1 + hydrogen atom, [H]", "bond_dissociation_enthalpy_kcal_per_mol": 102.1}
{"bond": "C-H", "radicals_formed": "C[CH]c1ccc(C#N)nn1 + hydrogen atom, [H]", "bond_dissociation_enthalpy_kcal_per_mol": 87.3}
{"bond": "C-C", "radicals_formed": "methyl radical, [CH3] + [CH2]c1ccc(C#N)nn1", "bond_dissociation_enthalpy_kcal_per_mol": 79.3}

CCc1ccc(C(=O)O)nn1:

{"bond": "C-H", "radicals_formed": "CCc1c[c]c(C(=O)O)nn1 + hydrogen atom, [H]", "bond_dissociation_enthalpy_kcal_per_mol": 114.4}
{"bond": "O-H", "radicals_formed": "CCc1ccc(C([O])=O)nn1 + hydrogen atom, [H]", "bond_dissociation_enthalpy_kcal_per_mol": 113.8}
{"bond": "C-O", "radicals_formed": "CCc1ccc([C]=O)nn1 + hydroxyl radical, [OH]", "bond_dissociation_enthalpy_kcal_per_mol": 113.4}
{"bond": "C-H", "radicals_formed": "CCc1[c]cc(C(=O)O)nn1 + hydrogen atom, [H]", "bond_dissociation_enthalpy_kcal_per_mol": 112.0}
{"bond": "C-C", "radicals_formed": "CCc1cc[c]nn1 + O=[C]O", "bond_dissociation_enthalpy_kcal_per_mol": 103.8}
{"bond": "C-C", "radicals_formed": "ethyl radical, [CH2]C + O=C(O)c1cc[c]nn1", "bond_dissociation_enthalpy_kcal_per_mol": 102.5}
{"bond": "C-H", "radicals_formed": "[CH2]Cc1ccc(C(=O)O)nn1 + hydrogen atom, [H]", "bond_dissociation_enthalpy_kcal_per_mol": 101.9}
{"bond": "C-H", "radicals_formed": "C[CH]c1ccc(C(=O)O)nn1 + hydrogen atom, [H]", "bond_dissociation_enthalpy_kcal_per_mol": 87.8}
{"bond": "C-C", "radicals_formed": "methyl radical, [CH3] + [CH2]c1ccc(C(=O)O)nn1", "bond_dissociation_enthalpy_kcal_per_mol": 79.7}

CCc1ccc(C(C)(C)C)nn1:

{"bond": "C-H", "radicals_formed": "CCc1[c]cc(C(C)(C)C)nn1 + hydrogen atom, [H]", "bond_dissociation_enthalpy_kcal_per_mol": 110.2}
{"bond": "C-H", "radicals_formed": "CCc1c[c]c(C(C)(C)C)nn1 + hydrogen atom, [H]", "bond_dissociation_enthalpy_kcal_per_mol": 109.7}
{"bond": "C-H", "radicals_formed": "[CH2]C(C)(C)c1ccc(CC)nn1 + hydrogen atom, [H]", "bond_dissociation_enthalpy_kcal_per_mol": 102.3}
{"bond": "C-H", "radicals_formed": "[CH2]Cc1ccc(C(C)(C)C)nn1 + hydrogen atom, [H]", "bond_dissociation_enthalpy_kcal_per_mol": 101.9}
{"bond": "C-C", "radicals_formed": "ethyl radical, [CH2]C + CC(C)(C)c1cc[c]nn1", "bond_dissociation_enthalpy_kcal_per_mol": 100.8}
{"bond": "C-C", "radicals_formed": "CCc1cc[c]nn1 + tert-butyl radical, C[C](C)C", "bond_dissociation_enthalpy_kcal_per_mol": 97.5}
{"bond": "C-H", "radicals_formed": "C[CH]c1ccc(C(C)(C)C)nn1 + hydrogen atom, [H]", "bond_dissociation_enthalpy_kcal_per_mol": 88.3}
{"bond": "C-C", "radicals_formed": "methyl radical, [CH3] + [CH2]c1ccc(C(C)(C)C)nn1", "bond_dissociation_enthalpy_kcal_per_mol": 79.5}
{"bond": "C-C", "radicals_formed": "CCc1ccc([C](C)C)nn1 + methyl radical, [CH3]", "bond_dissociation_enthalpy_kcal_per_mol": 76.7}

CCc1ccc(C(C)=O)nn1:

{"bond": "C-H", "radicals_formed": "CCc1c[c]c(C(C)=O)nn1 + hydrogen atom, [H]", "bond_dissociation_enthalpy_kcal_per_mol": 113.4}
{"bond": "C-H", "radicals_formed": "CCc1[c]cc(C(C)=O)nn1 + hydrogen atom, [H]", "bond_dissociation_enthalpy_kcal_per_mol": 111.0}
{"bond": "C-H", "radicals_formed": "[CH2]Cc1ccc(C(C)=O)nn1 + hydrogen atom, [H]", "bond_dissociation_enthalpy_kcal_per_mol": 101.9}
{"bond": "C-C", "radicals_formed": "ethyl radical, [CH2]C + CC(=O)c1cc[c]nn1", "bond_dissociation_enthalpy_kcal_per_mol": 101.5}
{"bond": "C-H", "radicals_formed": "[CH2]C(=O)c1ccc(CC)nn1 + hydrogen atom, [H]", "bond_dissociation_enthalpy_kcal_per_mol": 95.5}
{"bond": "C-C", "radicals_formed": "CCc1cc[c]nn1 + acetyl radical, C[C]=O", "bond_dissociation_enthalpy_kcal_per_mol": 95.5}
{"bond": "C-C", "radicals_formed": "CCc1ccc([C]=O)nn1 + methyl radical, [CH3]", "bond_dissociation_enthalpy_kcal_per_mol": 89.5}
{"bond": "C-H", "radicals_formed": "C[CH]c1ccc(C(C)=O)nn1 + hydrogen atom, [H]", "bond_dissociation_enthalpy_kcal_per_mol": 87.6}
{"bond": "C-C", "radicals_formed": "methyl radical, [CH3] + [CH2]c1ccc(C(C)=O)nn1", "bond_dissociation_enthalpy_kcal_per_mol": 79.3}

CCc1ccc(C(C)C)nn1:

{"bond": "C-H", "radicals_formed": "CCc1[c]cc(C(C)C)nn1 + hydrogen atom, [H]", "bond_dissociation_enthalpy_kcal_per_mol": 110.3}
{"bond": "C-H", "radicals_formed": "CCc1c[c]c(C(C)C)nn1 + hydrogen atom, [H]", "bond_dissociation_enthalpy_kcal_per_mol": 110.2}
{"bond": "C-H", "radicals_formed": "[CH2]Cc1ccc(C(C)C)nn1 + hydrogen atom, [H]", "bond_dissociation_enthalpy_kcal_per_mol": 101.8}
{"bond": "C-H", "radicals_formed": "[CH2]C(C)c1ccc(CC)nn1 + hydrogen atom, [H]", "bond_dissociation_enthalpy_kcal_per_mol": 101.7}
{"bond": "C-C", "radicals_formed": "ethyl radical, [CH2]C + CC(C)c1cc[c]nn1", "bond_dissociation_enthalpy_kcal_per_mol": 100.6}
{"bond": "C-C", "radicals_formed": "CCc1cc[c]nn1 + isopropyl radical, C[CH]C", "bond_dissociation_enthalpy_kcal_per_mol": 99.3}
{"bond": "C-H", "radicals_formed": "C[CH]c1ccc(C(C)C)nn1 + hydrogen atom, [H]", "bond_dissociation_enthalpy_kcal_per_mol": 88.3}
{"bond": "C-H", "radicals_formed": "CCc1ccc([C](C)C)nn1 + hydrogen atom, [H]", "bond_dissociation_enthalpy_kcal_per_mol": 87.1}
{"bond": "C-C", "radicals_formed": "methyl radical, [CH3] + [CH2]c1ccc(C(C)C)nn1", "bond_dissociation_enthalpy_kcal_per_mol": 79.6}
{"bond": "C-C", "radicals_formed": "C[CH]c1ccc(CC)nn1 + methyl radical, [CH3]", "bond_dissociation_enthalpy_kcal_per_mol": 77.6}

CCc1ccc(C)nn1:

{"bond": "C-H", "radicals_formed": "CCc1[c]cc(C)nn1 + hydrogen atom, [H]", "bond_dissociation_enthalpy_kcal_per_mol": 110.5}
{"bond": "C-H", "radicals_formed": "CCc1c[c]c(C)nn1 + hydrogen atom, [H]", "bond_dissociation_enthalpy_kcal_per_mol": 110.3}
{"bond": "C-H", "radicals_formed": "[CH2]Cc1ccc(C)nn1 + hydrogen atom, [H]", "bond_dissociation_enthalpy_kcal_per_mol": 101.7}
{"bond": "C-C", "radicals_formed": "CCc1cc[c]nn1 + methyl radical, [CH3]", "bond_dissociation_enthalpy_kcal_per_mol": 101.5}
{"bond": "C-C", "radicals_formed": "ethyl radical, [CH2]C + Cc1cc[c]nn1", "bond_dissociation_enthalpy_kcal_per_mol": 100.4}
{"bond": "C-H", "radicals_formed": "[CH2]c1ccc(CC)nn1 + hydrogen atom, [H]", "bond_dissociation_enthalpy_kcal_per_mol": 91.7}
{"bond": "C-H", "radicals_formed": "C[CH]c1ccc(C)nn1 + hydrogen atom, [H]", "bond_dissociation_enthalpy_kcal_per_mol": 88.2}
{"bond": "C-C", "radicals_formed": "methyl radical, [CH3] + [CH2]c1ccc(C)nn1", "bond_dissociation_enthalpy_kcal_per_mol": 79.5}

CCc1ccc(C2CC2)nn1:

{"bond": "C-C", "radicals_formed": "CCc1cc[c]nn1 + [CH]1CC1", "bond_dissociation_enthalpy_kcal_per_mol": 112.0}
{"bond": "C-H", "radicals_formed": "CCc1c[c]c(C2CC2)nn1 + hydrogen atom, [H]", "bond_dissociation_enthalpy_kcal_per_mol": 110.8}
{"bond": "C-H", "radicals_formed": "CCc1[c]cc(C2CC2)nn1 + hydrogen atom, [H]", "bond_dissociation_enthalpy_kcal_per_mol": 110.6}
{"bond": "C-H", "radicals_formed": "CCc1ccc(C2[CH]C2)nn1 + hydrogen atom, [H]", "bond_dissociation_enthalpy_kcal_per_mol": 108.9}
{"bond": "C-H", "radicals_formed": "[CH2]Cc1ccc(C2CC2)nn1 + hydrogen atom, [H]", "bond_dissociation_enthalpy_kcal_per_mol": 101.7}
{"bond": "C-H", "radicals_formed": "CCc1ccc([C]2CC2)nn1 + hydrogen atom, [H]", "bond_dissociation_enthalpy_kcal_per_mol": 101.6}
{"bond": "C-C", "radicals_formed": "ethyl radical, [CH2]C + [c]1ccc(C2CC2)nn1", "bond_dissociation_enthalpy_kcal_per_mol": 100.8}
{"bond": "C-H", "radicals_formed": "C[CH]c1ccc(C2CC2)nn1 + hydrogen atom, [H]", "bond_dissociation_enthalpy_kcal_per_mol": 88.7}
{"bond": "C-C", "radicals_formed": "methyl radical, [CH3] + [CH2]c1ccc(C2CC2)nn1", "bond_dissociation_enthalpy_kcal_per_mol": 79.3}

CCc1ccc(C=O)nn1:

{"bond": "C-H", "radicals_formed": "CCc1c[c]c(C=O)nn1 + hydrogen atom, [H]", "bond_dissociation_enthalpy_kcal_per_mol": 113.3}
{"bond": "C-H", "radicals_formed": "CCc1[c]cc(C=O)nn1 + hydrogen atom, [H]", "bond_dissociation_enthalpy_kcal_per_mol": 111.3}
{"bond": "C-H", "radicals_formed": "[CH2]Cc1ccc(C=O)nn1 + hydrogen atom, [H]", "bond_dissociation_enthalpy_kcal_per_mol": 102.0}
{"bond": "C-C", "radicals_formed": "ethyl radical, [CH2]C + O=Cc1cc[c]nn1", "bond_dissociation_enthalpy_kcal_per_mol": 101.8}
{"bond": "C-C", "radicals_formed": "CCc1cc[c]nn1 + formyl radical, [CH]=O", "bond_dissociation_enthalpy_kcal_per_mol": 95.2}
{"bond": "C-H", "radicals_formed": "CCc1ccc([C]=O)nn1 + hydrogen atom, [H]", "bond_dissociation_enthalpy_kcal_per_mol": 94.0}
{"bond": "C-C", "radicals_formed": "methyl radical, [CH3] + [CH2]c1ccc(C=O)nn1", "bond_dissociation_enthalpy_kcal_per_mol": 79.1}